**Heats of reaction, calculated (isolated molecules, 298.15 K, ±0.6 kcal/mol)**

reaction                                                                                         type                                                 reaction enthalpy (kcal/mol)  ΔG (kcal/mol)  log10 K
OCCON=C(NO)c1nnns1 = O=CCON=C(NO)c1nnns1 + [H][H] (hydrogen)                                     loss of hydrogen from the alcohol                    20.0                          10.6           -7.8
OCCON=C(NO)c1nnns1 + [H][H] (hydrogen) = OCCONC(NO)c1nnns1                                       hydrogenation of the C=N bond                        -15.5                         -5.4           4.0
OCCON=C(NO)c1nnns1 + ClCl (chlorine) = ONC(=NOCC(O)Cl)c1nnns1 + Cl (hydrogen chloride)           chlorination of a saturated carbon                   -33.2                         -32.2          23.6
OCCON=C(NO)c1nnns1 + C (methane) = CCO (ethanol) + CON=C(NO)c1nnns1                              exchange of groups with methane                      7.3                           4.1            -3.0
OCCON=C(NO)c1nnns1 + ClCl (chlorine) = OCC(Cl)ON=C(NO)c1nnns1 + Cl (hydrogen chloride)           chlorination of a saturated carbon                   -31.6                         -31.3          22.9
OCCON=C(NO)c1nnns1 = C=CON=C(NO)c1nnns1 + O (water)                                              loss of water                                        9.0                           -2.8           2.0
OCCON=C(NO)c1nnns1 + C (methane) = Cc1nnns1 + OCCON=CNO                                          exchange of groups with methane                      4.1                           0.1            -0.0
OCCOc1cc[nH]c1 + ClCl (chlorine) = OCCOc1c[nH]cc1Cl + Cl (hydrogen chloride)                     chlorination of the aromatic ring                    -26.3                         -25.9          19.0
OCCOc1cc[nH]c1 + C (methane) = CCOc1cc[nH]c1 + CO (methanol)                                     exchange of groups with methane                      6.4                           4.3            -3.1
OCCOc1cc[nH]c1 + O[N+](=O)[O-] (nitric acid) = O=[N+]([O-])c1c[nH]cc1OCCO + O (water)            nitration of the aromatic ring with nitric acid      -28.4                         -26.9          19.7
OCCOc1cc[nH]c1 + ClCl (chlorine) = OCCOc1c[nH]c(Cl)c1 + Cl (hydrogen chloride)                   chlorination of the aromatic ring                    -27.0                         -26.6          19.5
OCCOc1cc[nH]c1 + C (methane) = CCO (ethanol) + COc1cc[nH]c1                                      exchange of groups with methane                      6.6                           4.5            -3.3
OCCOc1cc[nH]c1 = C=COc1cc[nH]c1 + O (water)                                                      loss of water                                        8.2                           -2.7           2.0
OCCOc1cc[nH]c1 + ClCl (chlorine) = OC(Cl)COc1cc[nH]c1 + Cl (hydrogen chloride)                   chlorination of a saturated carbon                   -32.4                         -31.5          23.1
OCCOc1cc[nH]c1 + O[N+](=O)[O-] (nitric acid) = O=[N+]([O-])c1[nH]ccc1OCCO + O (water)            nitration of the aromatic ring with nitric acid      -30.6                         -28.9          21.1
OCCOc1cnno1 + O[N+](=O)[O-] (nitric acid) = O=[N+]([O-])c1nnoc1OCCO + O (water)                  nitration of the aromatic ring with nitric acid      -20.9                         -19.7          14.5
OCCOc1cnno1 = C=COc1cnno1 + O (water)                                                            loss of water                                        9.4                           -2.3           1.7
OCCOc1cnno1 + ClCl (chlorine) = OCC(Cl)Oc1cnno1 + Cl (hydrogen chloride)                         chlorination of a saturated carbon                   -30.0                         -29.3          21.4
OCCOc1cnno1 + ClCl (chlorine) = OCCOc1onnc1Cl + Cl (hydrogen chloride)                           chlorination of the aromatic ring                    -23.5                         -23.2          17.0
OCCOc1cnno1 + C (methane) = CCO (ethanol) + COc1cnno1                                            exchange of groups with methane                      5.5                           3.0            -2.2
OCCOc1cnno1 + C (methane) = CCOc1cnno1 + CO (methanol)                                           exchange of groups with methane                      5.2                           3.1            -2.3
OCCOc1cnno1 = O=CCOc1cnno1 + [H][H] (hydrogen)                                                   loss of hydrogen from the alcohol                    21.3                          12.6           -9.2
OCCOc1cnno1 + ClCl (chlorine) = OC(Cl)COc1cnno1 + Cl (hydrogen chloride)                         chlorination of a saturated carbon                   -31.4                         -30.9          22.6
OCCOc1ncnc2ncccc12 + ClCl (chlorine) = OCCOc1ncnc2ncc(Cl)cc12 + Cl (hydrogen chloride)           chlorination of the aromatic ring                    -27.8                         -27.3          20.0
OCCOc1ncnc2ncccc12 + ClCl (chlorine) = OC(Cl)COc1ncnc2ncccc12 + Cl (hydrogen chloride)           chlorination of a saturated carbon                   -33.5                         -32.5          23.8
OCCOc1ncnc2ncccc12 + O[N+](=O)[O-] (nitric acid) = O=[N+]([O-])c1nc(OCCO)c2cccnc2n1 + O (water)  nitration of the aromatic ring with nitric acid      -25.6                         -24.2          17.8
OCCOc1ncnc2ncccc12 = C=COc1ncnc2ncccc12 + O (water)                                              loss of water                                        9.4                           -2.5           1.8
OCCOc1ncnc2ncccc12 + ClCl (chlorine) = OCCOc1ncnc2nc(Cl)ccc12 + Cl (hydrogen chloride)           chlorination of the aromatic ring                    -30.8                         -30.2          22.1
OCCOc1ncnc2ncccc12 + ClCl (chlorine) = OCC(Cl)Oc1ncnc2ncccc12 + Cl (hydrogen chloride)           chlorination of a saturated carbon                   -29.9                         -29.4          21.5
OCCOc1ncnc2ncccc12 + O[N+](=O)[O-] (nitric acid) = O=[N+]([O-])c1ccnc2ncnc(OCCO)c12 + O (water)  nitration of the aromatic ring with nitric acid      -22.9                         -21.6          15.8
OCCOc1ncnc2ncccc12 = O=CCOc1ncnc2ncccc12 + [H][H] (hydrogen)                                     loss of hydrogen from the alcohol                    20.5                          11.6           -8.5
OCCOc1nnn[nH]1 + C (methane) = CCOc1nnn[nH]1 + CO (methanol)                                     exchange of groups with methane                      5.9                           3.1            -2.3
OCCOc1nnn[nH]1 + ClCl (chlorine) = OCC(Cl)Oc1nnn[nH]1 + Cl (hydrogen chloride)                   chlorination of a saturated carbon                   -28.3                         -28.2          20.6
OCCOc1nnn[nH]1 + C (methane) = CCO (ethanol) + COc1nnn[nH]1                                      exchange of groups with methane                      6.3                           3.5            -2.6
OCCOc1nnn[nH]1 + ClCl (chlorine) = OC(Cl)COc1nnn[nH]1 + Cl (hydrogen chloride)                   chlorination of a saturated carbon                   -32.7                         -31.5          23.1
OCCOc1nnn[nH]1 = O=CCOc1nnn[nH]1 + [H][H] (hydrogen)                                             loss of hydrogen from the alcohol                    21.8                          12.7           -9.3
OCCOc1nnn[nH]1 = C=COc1nnn[nH]1 + O (water)                                                      loss of water                                        10.4                          -1.6           1.2
OCCSc1cscn1 + C (methane) = CCO (ethanol) + CSc1cscn1                                            exchange of groups with methane                      5.8                           2.8            -2.1
OCCSc1cscn1 + O[N+](=O)[O-] (nitric acid) = O=[N+]([O-])c1nc(SCCO)cs1 + O (water)                nitration of the aromatic ring with nitric acid      -22.6                         -21.4          15.7
OCCSc1cscn1 + ClCl (chlorine) = OCC(Cl)Sc1cscn1 + Cl (hydrogen chloride)                         chlorination of a saturated carbon                   -29.4                         -28.5          20.9
OCCSc1cscn1 + OO (hydrogen peroxide) = O=S(CCO)c1cscn1 + O (water)                               oxidation of the sulfur atom with hydrogen peroxide  -49.5                         -48.3          35.4
OCCSc1cscn1 + O[N+](=O)[O-] (nitric acid) = O=[N+]([O-])c1scnc1SCCO + O (water)                  nitration of the aromatic ring with nitric acid      -24.0                         -22.5          16.5
OCCSc1cscn1 + ClCl (chlorine) = OCCSc1csc(Cl)n1 + Cl (hydrogen chloride)                         chlorination of the aromatic ring                    -26.1                         -25.6          18.7
OCCSc1cscn1 = O=CCSc1cscn1 + [H][H] (hydrogen)                                                   loss of hydrogen from the alcohol                    19.9                          10.7           -7.8
OCCSc1cscn1 = C=CSc1cscn1 + O (water)                                                            loss of water                                        11.3                          -0.7           0.5